**Reaction thermochemistry (calculated, gas phase, 298.15 K, ±0.04 eV)**

reaction                                                                                                                 reaction enthalpy (eV)  ΔG (eV)  log10 K
NC(C(=O)NCc1ccccc1)[N+](=O)[O-] + C (methane) → CNC(=O)C(N)[N+](=O)[O-] + Cc1ccccc1 (toluene)                            0.237                   0.052    -0.9
NC(C(=O)NCc1ccccc1)[N+](=O)[O-] + C (methane) → CC(=O)NCc1ccccc1 + NC[N+](=O)[O-]                                        0.209                   0.028    -0.5
NC(C(=O)NCc1ccccc1)[N+](=O)[O-] + ClCl (chlorine) → NC(Cl)(C(=O)NCc1ccccc1)[N+](=O)[O-] + Cl (hydrogen chloride)         -1.129                  -1.100   18.6
NC(C(=O)NCc1ccccc1)[N+](=O)[O-] + O (water) → NC(C(=O)O)[N+](=O)[O-] + NCc1ccccc1 (aminomethylbenzene)                   0.487                   0.361    -6.1
NC(C(=O)NCc1ccccc1)[N+](=O)[O-] + O[N+](=O)[O-] (nitric acid) → NC(C(=O)NCc1ccccc1[N+](=O)[O-])[N+](=O)[O-] + O (water)  -1.320                  -1.227   20.7
NC(C(=O)NCc1ccccc1)[N+](=O)[O-] + 3 [H][H] (hydrogen) → NC(N)C(=O)NCc1ccccc1 + 2 O (water)                               -4.646                  -4.512   76.3
NC(C(=O)NCc1ccccc1)[N+](=O)[O-] + ClCl (chlorine) → NC(C(=O)NC(Cl)c1ccccc1)[N+](=O)[O-] + Cl (hydrogen chloride)         -1.249                  -1.234   20.9
NC(C(=O)NCc1ccccc1)[N+](=O)[O-] + ClCl (chlorine) → NC(C(=O)NCc1ccc(Cl)cc1)[N+](=O)[O-] + Cl (hydrogen chloride)         -1.266                  -1.241   21.0